## Bond dissociation enthalpies of CN(C)c1cccc(NCF)c1, calculated (gas phase, 298.15 K, machine-learned potential, ±2 kJ/mol)

| bond | radicals formed | bond dissociation enthalpy (kJ/mol) |
| --- | --- | --- |
| C-N | [CH3] + C[N]c1cccc(NCF)c1 | 291.9 |
| C-N | C[N]C + FCNc1c[c]ccc1 | 396.2 |
| C-N | CN(C)c1c[c]ccc1 + [NH]CF | 426.4 |
| C-N | CN(C)c1cccc([NH])c1 + [CH2]F | 337.8 |
| C-F | [CH2]Nc1cccc(N(C)C)c1 + [F] | 457.7 |
| C-H | [CH2]N(C)c1cccc(NCF)c1 + [H] | 377.4 |
| C-H | CN(C)c1[c]ccc(NCF)c1 + [H] | 469.2 |
| C-H | CN(C)c1c[c]cc(NCF)c1 + [H] | 469.7 |
| C-H | CN(C)c1cc[c]c(NCF)c1 + [H] | 477.9 |
| N-H | CN(C)c1cccc([N]CF)c1 + [H] | 383.9 |
| C-H | CN(C)c1cccc(N[CH]F)c1 + [H] | 412.1 |
| C-H | CN(C)c1[c]c(NCF)ccc1 + [H] | 466.7 |